Calculated electron affinities of radicals (gas phase, 298.15 K, machine-learned potential, ±0.5 kcal/mol):

{"radical": "[CH2]S(=O)(=O)CC(=O)C=CCS", "anion": "[CH2-]S(=O)(=O)CC(=O)C=CCS", "electron_affinity_kcal_per_mol": 60.3}
{"radical": "CS(=O)(=O)[CH]C(=O)C=CCS", "anion": "CS(=O)(=O)[CH-]C(=O)C=CCS", "electron_affinity_kcal_per_mol": 77.8}
{"radical": "CS(=O)(=O)CC(=O)C=CC[S]", "anion": "CS(=O)(=O)CC(=O)C=CC[S-]", "electron_affinity_kcal_per_mol": 65.1}